Enthalpies of homolysis (computed, isolated molecules, 298.15 K, from a machine-learned potential, ±0.5 kcal/mol)

**c1ccc2ocnc2c1**

bond	radicals formed	enthalpy of homolysis (kcal/mol)
C-H	[c]1ccc2ncoc2c1 + [H]	113.3
C-H	[c]1ccc2ocnc2c1 + [H]	113.3
C-H	[c]1cccc2ocnc12 + [H]	114.9
C-H	[c]1cccc2ncoc12 + [H]	115.0
C-H	[c]1nc2ccccc2o1 + [H]	118.2

**c1ccc2oncc2c1**

bond	radicals formed	enthalpy of homolysis (kcal/mol)
C-H	[c]1ccc2cnoc2c1 + [H]	113.0
C-H	[c]1ccc2oncc2c1 + [H]	113.7
C-H	[c]1cccc2oncc12 + [H]	113.8
C-H	[c]1cccc2cnoc12 + [H]	115.5
C-H	[c]1noc2ccccc12 + [H]	116.5

**c1ccc2sncc2c1**

bond	radicals formed	enthalpy of homolysis (kcal/mol)
C-H	[c]1nsc2ccccc12 + [H]	109.8
C-H	[c]1ccc2cnsc2c1 + [H]	112.9
C-H	[c]1cccc2sncc12 + [H]	113.2
C-H	[c]1ccc2sncc2c1 + [H]	113.4
C-H	[c]1cccc2cnsc12 + [H]	113.6

**c1cnc2c(c1)CC2**

bond	radicals formed	enthalpy of homolysis (kcal/mol)
C-H	[CH]1Cc2ncccc21 + [H]	92.8
C-H	[CH]1Cc2cccnc21 + [H]	93.6
C-H	[c]1ccc2c(n1)CC2 + [H]	108.1
C-H	[c]1ccnc2c1CC2 + [H]	111.0
C-H	[c]1cnc2c(c1)CC2 + [H]	113.0